## Calculated bonds broken and formed (isolated molecules, 298.15 K, bond dissociation enthalpies in kJ/mol, from a machine-learned potential, ±1.9 kJ/mol)

ON=Cc1nnsn1 + [H][H] -> c1nnsn1 + C=NO; broken C-C in ON=Cc1nnsn1 476.1, H-H in [H][H] 435.4; formed C-H in c1nnsn1 488.7, C-H in C=NO 440.4; ΔH 911.5 - 929.1 = -17.6 kJ/mol